# Geometry of C#C[C@@H]1CC[C@@]2(/N=N/c3cncnn3)CC[C@@H](S(N)(=O)=O)S[C@@H]12, C13H16N6O2S2, computed (isolated molecules, Å, at the energy minimum)

39
C13H16N6O2S2
C -3.1895 -3.4642 0.5822
C -2.6563 -2.5126 0.0680
C -1.9852 -1.3798 -0.5538
C -1.5619 -1.6196 -2.0106
C -0.4229 -0.6142 -2.2672
C 0.0278 -0.0727 -0.8819
N 1.4830 -0.2925 -0.7905
N 2.1661 0.7456 -0.8258
C 3.5637 0.4669 -0.7452
C 4.0907 -0.6515 -0.0864
N 5.3966 -0.8312 -0.0391
C 6.1151 0.1178 -0.6578
N 5.6526 1.2027 -1.2664
N 4.3326 1.3881 -1.2984
C -0.4253 1.3711 -0.6939
C -0.2011 1.9483 0.6993
C -0.9010 1.1977 1.8290
S -2.6380 1.6409 1.9228
N -3.1335 0.7872 3.2293
O -3.3020 1.1777 0.7416
O -2.7072 3.0204 2.2920
S -0.6165 -0.5817 1.8423
C -0.6340 -1.0507 0.0982
H -3.6653 -4.3015 1.0290
H -2.6351 -0.5085 -0.4876
H -1.1981 -2.6419 -2.1078
H -2.3931 -1.4964 -2.7008
H 0.4159 -1.0918 -2.7709
H -0.7434 0.2227 -2.8857
H 3.4454 -1.3677 0.4023
H 7.1894 0.0059 -0.6560
H -1.4854 1.4205 -0.9446
H 0.1077 1.9898 -1.4153
H 0.8631 1.9542 0.9298
H -0.5379 2.9860 0.7201
H -0.5164 1.5384 2.7907
H -3.7120 1.3625 3.8244
H -3.5529 -0.0991 2.9874
H -0.0358 -1.9666 0.0976

Rotational constants (GHz): 0.394, 0.136, 0.119